# Computed bond lengths and angles (isolated molecules, atoms numbered as in the SMILES, hydrogens last)

## C1C[C@@H]2CC[C@@H]3SCC[C@]23CS1

bond: length (Å)
C1-C2: 1.527
C2-C3: 1.518
C3-C4: 1.525
C4-C5: 1.545
C5-C6: 1.552
C6-S7: 1.821
S7-C8: 1.824
C8-C9: 1.523
C9-C10: 1.534
C10-C11: 1.524
C11-S12: 1.813
S12-C1: 1.812
C10-C3: 1.534
C10-C6: 1.538

angle: value (degrees)
C2-C1-S12: 113.8
C1-C2-C3: 110.2
C2-C3-C4: 118.2
C2-C3-C10: 113.6
C4-C3-C10: 104.0
C3-C4-C5: 103.9
C4-C5-C6: 106.4
C5-C6-S7: 115.7
C5-C6-C10: 105.4
S7-C6-C10: 107.4
C6-S7-C8: 94.0
S7-C8-C9: 105.9
C8-C9-C10: 107.2
C9-C10-C11: 111.5

## C1C[C@@H]2SCN[C@H]2CN1

bond: length (Å)
C1-C2: 1.528
C2-C3: 1.515
C3-S4: 1.813
S4-C5: 1.835
C5-N6: 1.466
N6-C7: 1.454
C7-C8: 1.516
C8-N9: 1.461
N9-C1: 1.461
C7-C3: 1.515

angle: value (degrees)
C2-C1-N9: 110.2
C1-C2-C3: 107.1
C2-C3-S4: 117.3
C2-C3-C7: 110.4
S4-C3-C7: 103.6
C3-S4-C5: 91.6
S4-C5-N6: 106.4
C5-N6-C7: 107.6
N6-C7-C8: 115.2
N6-C7-C3: 103.9
C8-C7-C3: 108.7
C7-C8-N9: 106.7
C8-N9-C1: 112.9

## C=CC/C=C\OCC(=C)C(N)=O

bond: length (Å)
C1=C2: 1.332
C2-C3: 1.503
C3-C4: 1.505
C4=C5: 1.332
C5-O6: 1.366
O6-C7: 1.430
C7-C8: 1.502
C8=C9: 1.334
C8-C10: 1.506
C10-N11: 1.359
C10=O12: 1.218

angle: value (degrees)
C1-C2-C3: 124.1
C2-C3-C4: 112.1
C3-C4-C5: 122.9
C4-C5-O6: 120.7
C5-O6-C7: 114.8
O6-C7-C8: 113.5
C7-C8-C9: 121.4
C7-C8-C10: 120.7
C9-C8-C10: 117.9
C8-C10-N11: 115.4
C8-C10-O12: 121.7
N11-C10-O12: 122.9

## FC(F)/C=C/C=C/c1ccc(C(F)(F)F)cc1

bond: length (Å)
F1-C2: 1.362
C2-F3: 1.362
C2-C4: 1.483
C4=C5: 1.339
C5-C6: 1.447
C6=C7: 1.344
C7-C8: 1.463
C8:C9: 1.399
C9:C10: 1.386
C10:C11: 1.390
C11-C12: 1.499
C12-F13: 1.341
C12-F14: 1.339
C12-F15: 1.336
C11:C16: 1.391
C16:C17: 1.386
C17:C8: 1.399

angle: value (degrees)
F1-C2-F3: 106.2
F1-C2-C4: 110.3
F3-C2-C4: 110.5
C2-C4-C5: 121.7
C4-C5-C6: 124.0
C5-C6-C7: 122.3
C6-C7-C8: 126.6
C7-C8-C9: 118.6
C7-C8-C17: 123.1
C9-C8-C17: 118.4
C8-C9-C10: 121.1
C9-C10-C11: 119.6
C10-C11-C12: 119.1
C10-C11-C16: 120.2